Computed electron affinities of radicals (gas phase, 298.15 K, machine-learned potential, ±0.5 kcal/mol)

radical              anion                 electron affinity (kcal/mol)
Cc1ccc(C2CC[N]2)cc1  Cc1ccc(C2CC[N-]2)cc1  21.8